# Electron affinities of radicals (calculated, isolated molecules, 298.15 K, machine-learned potential, ±2 kJ/mol)

radical	anion	electron affinity (kJ/mol)
[CH2]C(=O)OC(C)C(N)=O	[CH2-]C(=O)OC(C)C(N)=O	224
C[C](OC(C)=O)C(N)=O	CC(=O)O[C-](C)C(N)=O	161
CC(=O)OC(C)C([NH])=O	CC(=O)OC(C)C([NH-])=O	301
[CH2]C(=O)OC(C)C1CO1	[CH2-]C(=O)OC(C)C1CO1	192
[CH2]C(=O)OC(C)CC#N	[CH2-]C(=O)OC(C)CC#N	213